**Calculated proton affinities (gas phase, 298.15 K, ±0.5 kcal/mol)**

**CC(C)(C)C(C)(N)O**

ion formed,atom,proton affinity (kcal/mol)
CC(C)(C)C(C)([NH3+])O,N,221.5

**CC(C)C(N)(O)CC=O**

ion formed,atom,proton affinity (kcal/mol)
CC(C)C([NH3+])(O)CC=O,N,220.7

**CC(C)CC(N)(O)CO**

ion formed,atom,proton affinity (kcal/mol)
CC(C)CC([NH3+])(O)CO,N,222.8